**Effects of one substituent (calculated, gas phase, 298.15 K, from a machine-learned potential, ±0.02 eV)**

**Bond dissociation enthalpy**

substituent: molecule | product | bond dissociation enthalpy (eV)
- bromo: CC(C)C(CBr)C(=O)O | CC(C)[C](CBr)C(=O)O + [H] | 3.882
- H: CC(C)C(C)C(=O)O | C[C](C(=O)O)C(C)C + [H] | 3.919
- ethyl: CCCC(C(=O)O)C(C)C | CCC[C](C(=O)O)C(C)C + [H] | 3.956
- aminomethyl: CC(C)C(CCN)C(=O)O | CC(C)[C](CCN)C(=O)O + [H] | 3.957
- dimethylamino: CC(C)C(CN(C)C)C(=O)O | CC(C)[C](CN(C)C)C(=O)O + [H] | 3.960
- 2-oxopropyl: CC(=O)CCC(C(=O)O)C(C)C | CC(=O)CC[C](C(=O)O)C(C)C + [H] | 3.988

- carbamoyl: NC(=O)CNC(=O)NCS | NC(=O)CNC(=O)N[CH]S + [H] | 3.935
- aminomethyl: NCCNC(=O)NCS | NCCNC(=O)N[CH]S + [H] | 3.940
- ethynyl: C#CCNC(=O)NCS | C#CCNC(=O)N[CH]S + [H] | 4.026
- tert-butyl: CC(C)(C)CNC(=O)NCS | CC(C)(C)CNC(=O)N[CH]S + [H] | 4.029
- formyl: O=CCNC(=O)NCS | O=CCNC(=O)N[CH]S + [H] | 4.031
- cyano: N#CCNC(=O)NCS | N#CCNC(=O)N[CH]S + [H] | 4.041
- nitro: O=C(NCS)NC[N+](=O)[O-] | O=C(N[CH]S)NC[N+](=O)[O-] + [H] | 4.042
- bromo: O=C(NCS)NCBr | O=C(N[CH]S)NCBr + [H] | 4.056

**Exchange of chlorine for hydroxyl with O**

substituent: molecule | product | reaction enthalpy (eV)
- bromo: FC(Cl)Br | OC(F)Br + Cl | -0.338
- methoxycarbonyl: COC(=O)C(F)Cl | COC(=O)C(O)F + Cl | -0.305
- 2-hydroxyethyl: OCCC(F)Cl | OCCC(O)F + Cl | -0.201
- methoxymethyl: COCC(F)Cl | COCC(O)F + Cl | -0.193
- 2-furyl: FC(Cl)c1ccco1 | OC(F)c1ccco1 + Cl | -0.179
- 4-methylphenyl: Cc1ccc(C(F)Cl)cc1 | Cc1ccc(C(O)F)cc1 + Cl | -0.110
- isopropyl: CC(C)C(F)Cl | CC(C)C(O)F + Cl | -0.104
- dimethylamino: CN(C)C(F)Cl | CN(C)C(O)F + Cl | -0.092